**Geometry, computed (isolated molecules, Å, at the energy minimum)**

39
C16H18N4S
H -3.989 -1.028 -0.538
H -1.211 -2.141 -0.048
N 4.014 4.680 -2.355
C -3.683 -0.929 0.506
H -3.243 -3.034 0.730
H 2.725 1.124 0.553
C 0.118 -0.442 -0.008
S 0.075 0.053 1.762
C 2.868 1.167 -0.519
H -2.299 0.686 0.231
N 3.452 3.492 -0.347
N 2.362 -1.194 -0.792
N 3.842 3.624 -3.099
H -4.865 -2.583 1.209
H 2.776 -0.760 -3.310
C 1.256 -1.397 -0.197
C 3.279 1.315 -3.311
H -1.479 -0.997 -1.361
H 3.449 1.400 -4.374
H -3.956 -1.397 3.203
C -1.879 -1.697 2.704
C -3.340 -2.133 2.677
C 3.268 2.387 -1.108
C 3.810 4.563 -1.014
C -1.241 -1.078 -0.300
H -4.366 -0.209 0.964
C -3.824 -2.260 1.237
H 3.968 5.476 -0.458
H -2.130 0.438 2.577
C 3.467 2.465 -2.504
C -1.687 -0.365 1.985
H -3.455 -3.079 3.206
H -1.265 -2.461 2.221
H 0.266 0.455 -0.607
H 1.106 -2.385 0.236
C 2.680 0.065 -1.320
C 2.908 0.140 -2.726
H -1.511 -1.608 3.727
C -2.267 -0.354 0.566
SMILES: C(=N/c1ccc2nncnc2c1)/[C@H]1C[C@H]2CCCC[C@H]2S1